**Torsional energies (calculated, gas phase, the rest relaxed at each angle, atoms numbered as in the SMILES, hydrogens last, ±0.4 kJ/mol)**

O=C1OCC[C@@H]1c1ccc(C(F)(F)F)cc1:

C5-C6-C7-C8 angle (degrees): torsional energy (kJ/mol)
-150: 3.1
-120: 3.1
-90: 0.5
-60: 0.6
-30: 3.7
0: 1.6
30: 2.9
60: 3.0
90: 0.3
120: 0.8
150: 3.9
180: 1.7

COc1ccc([C@@H]2C=CCC2)cc1:

C1-O2-C3-C4 angle (degrees): torsional energy (kJ/mol)
-150: 4.8
-120: 11.3
-90: 12.3
-60: 11.1
-30: 4.6
0: 0.4
30: 4.6
60: 11.0
90: 12.3
120: 11.4
150: 4.8
180: 0.0

FC(F)c1ccccn1:

F1-C2-C4-C5 angle (degrees): torsional energy (kJ/mol)
-150: 8.9
-120: 3.1
-90: 0.3
-60: 0.0
-30: 0.2
0: 2.9
30: 0.2
60: 0.0
90: 0.3
120: 3.1
150: 8.9
180: 13.8